**Computed reaction thermochemistry (isolated molecules, 298.15 K, machine-learned potential, ±3 kJ/mol)**

reaction,ΔH (kJ/mol),ΔG (kJ/mol),log10 K
CC(C)(F)CC1CC1 + ClCl (chlorine) = CC(F)(CCl)CC1CC1 + Cl (hydrogen chloride),-113.4,-110.5,19.4